# Conformers, calculated (gas phase, atoms numbered as in the SMILES, hydrogens last, from a machine-learned potential, ±0.004 eV)

## CP(C)CN(C=O)CC#N

| conformer | shape | relative energy (eV) |
| --- | --- | --- |
| 1 | C1-P2-C4-N5 78°; P2-C4-N5-C6 -109°; C4-N5-C6-O7 179°; C4-N5-C8-C9 64° | 0.000 |
| 2 | C1-P2-C4-N5 -170°; P2-C4-N5-C6 118°; C4-N5-C6-O7 -177°; C4-N5-C8-C9 93° | 0.062 |
| 3 | C1-P2-C4-N5 56°; P2-C4-N5-C6 -94°; C4-N5-C6-O7 -176°; C4-N5-C8-C9 63° | 0.064 |
| 4 | C1-P2-C4-N5 -69°; P2-C4-N5-C6 114°; C4-N5-C6-O7 2°; C4-N5-C8-C9 91° | 0.098 |
| 5 | C1-P2-C4-N5 -58°; P2-C4-N5-C6 83°; C4-N5-C6-O7 171°; C4-N5-C8-C9 53° | 0.128 |

## CP(C)CN(C=O)CC(N)=O

| conformer | shape | relative energy (eV) |
| --- | --- | --- |
| 1 | C1-P2-C4-N5 78°; P2-C4-N5-C6 -112°; C4-N5-C6-O7 -173°; C4-N5-C8-C9 88°; N5-C8-C9-N10 79°; hydrogen bond N10-H···O7 2.12 Å | 0.000 |
| 2 | C1-P2-C4-N5 45°; P2-C4-N5-C6 96°; C4-N5-C6-O7 172°; C4-N5-C8-C9 -86°; N5-C8-C9-N10 -77°; hydrogen bond N10-H···O7 2.10 Å | 0.029 |
| 3 | C1-P2-C4-N5 -74°; P2-C4-N5-C6 105°; C4-N5-C6-O7 -172°; C4-N5-C8-C9 93°; N5-C8-C9-N10 46°; hydrogen bond N10-H···O7 2.04 Å | 0.043 |

## CP(C)CN(C=O)C[C@@H]1CO1

| conformer | shape | relative energy (eV) |
| --- | --- | --- |
| 1 | C1-P2-C4-N5 -178°; P2-C4-N5-C6 109°; C4-N5-C6-O7 178°; C4-N5-C8-C9 -83°; N5-C8-C9-C10 144° | 0.000 |
| 2 | C1-P2-C4-N5 -180°; P2-C4-N5-C6 104°; C4-N5-C6-O7 -1°; C4-N5-C8-C9 -88°; N5-C8-C9-C10 10° | 0.020 |
| 3 | C1-P2-C4-N5 -67°; P2-C4-N5-C6 103°; C4-N5-C6-O7 -1°; C4-N5-C8-C9 89°; N5-C8-C9-C10 141° | 0.043 |
| 4 | C1-P2-C4-N5 -176°; P2-C4-N5-C6 99°; C4-N5-C6-O7 -4°; C4-N5-C8-C9 70°; N5-C8-C9-C10 -99° | 0.046 |
| 5 | C1-P2-C4-N5 70°; P2-C4-N5-C6 80°; C4-N5-C6-O7 177°; C4-N5-C8-C9 -78°; N5-C8-C9-C10 147° | 0.076 |

## CP(C)CN(C=O)CC=O

| conformer | shape | relative energy (eV) |
| --- | --- | --- |
| 1 | C1-P2-C4-N5 -77°; P2-C4-N5-C6 116°; C4-N5-C6-O7 176°; C4-N5-C8-C9 -74°; N5-C8-C9-O10 2° | 0.000 |
| 2 | C1-P2-C4-N5 -76°; P2-C4-N5-C6 108°; C4-N5-C6-O7 5°; C4-N5-C8-C9 94°; N5-C8-C9-O10 17° | 0.041 |
| 3 | C1-P2-C4-N5 79°; P2-C4-N5-C6 -102°; C4-N5-C6-O7 -1°; C4-N5-C8-C9 71°; N5-C8-C9-O10 -155° | 0.054 |
| 4 | C1-P2-C4-N5 180°; P2-C4-N5-C6 106°; C4-N5-C6-O7 -175°; C4-N5-C8-C9 91°; N5-C8-C9-O10 -163° | 0.060 |
| 5 | C1-P2-C4-N5 -46°; P2-C4-N5-C6 -95°; C4-N5-C6-O7 -176°; C4-N5-C8-C9 86°; N5-C8-C9-O10 -145° | 0.092 |

## CP(C)CN(C=O)CCC#N

| conformer | shape | relative energy (eV) |
| --- | --- | --- |
| 1 | C1-P2-C4-N5 -77°; P2-C4-N5-C6 110°; C4-N5-C6-O7 179°; C4-N5-C8-C9 -103°; N5-C8-C9-C10 60° | 0.000 |
| 2 | C1-P2-C4-N5 -76°; P2-C4-N5-C6 109°; C4-N5-C6-O7 -178°; C4-N5-C8-C9 105°; N5-C8-C9-C10 -179° | 0.058 |
| 3 | C1-P2-C4-N5 -74°; P2-C4-N5-C6 -87°; C4-N5-C6-O7 -179°; C4-N5-C8-C9 102°; N5-C8-C9-C10 -61° | 0.075 |
| 4 | C1-P2-C4-N5 -180°; P2-C4-N5-C6 -103°; C4-N5-C6-O7 0°; C4-N5-C8-C9 77°; N5-C8-C9-C10 64° | 0.078 |
| 5 | C1-P2-C4-N5 177°; P2-C4-N5-C6 -110°; C4-N5-C6-O7 -178°; C4-N5-C8-C9 98°; N5-C8-C9-C10 -176° | 0.079 |

## CP(C)CN(C=O)CCC(=O)O

| conformer | shape | relative energy (eV) |
| --- | --- | --- |
| 1 | C1-P2-C4-N5 -178°; P2-C4-N5-C6 103°; C4-N5-C6-O7 -175°; C4-N5-C8-C9 -113°; N5-C8-C9-C10 68° | 0.000 |
| 2 | C1-P2-C4-N5 -86°; P2-C4-N5-C6 91°; C4-N5-C6-O7 -177°; C4-N5-C8-C9 74°; N5-C8-C9-C10 -82° | 0.058 |
| 3 | C1-P2-C4-N5 176°; P2-C4-N5-C6 -110°; C4-N5-C6-O7 178°; C4-N5-C8-C9 -105°; N5-C8-C9-C10 178° | 0.064 |
| 4 | C1-P2-C4-N5 75°; P2-C4-N5-C6 -111°; C4-N5-C6-O7 -176°; C4-N5-C8-C9 95°; N5-C8-C9-C10 -177° | 0.089 |
| 5 | C1-P2-C4-N5 176°; P2-C4-N5-C6 -111°; C4-N5-C6-O7 -179°; C4-N5-C8-C9 102°; N5-C8-C9-C10 -66° | 0.100 |